Computed conformers of O=C(N[C@H]1OC[C@H]2CCCC[C@H]21)N[C@H]1CCCc2ccccc21 (gas phase, atoms numbered as in the SMILES, hydrogens last, from a machine-learned potential, ±0.4 kJ/mol)

conformer	shape	ΔE (kJ/mol)
1	O1-C2-N3-C4 176°; C2-N3-C4-O5 66°; O1-C2-N13-C14 3°; C2-N13-C14-C15 139°; C6 on C7 axial; C4 on C12 equatorial; hydrogen bond N13-H···O5 2.18 Å	0.00
2	O1-C2-N3-C4 14°; C2-N3-C4-O5 162°; O1-C2-N13-C14 10°; C2-N13-C14-C15 71°; C6 on C7 axial; C4 on C12 equatorial	1.49
3	O1-C2-N3-C4 13°; C2-N3-C4-O5 165°; O1-C2-N13-C14 13°; C2-N13-C14-C15 73°; C6 on C7 axial; C4 on C12 equatorial	1.98
4	O1-C2-N3-C4 -152°; C2-N3-C4-O5 -51°; O1-C2-N13-C14 -6°; C2-N13-C14-C15 82°; C6 on C7 axial; C4 on C12 equatorial; hydrogen bond N13-H···O5 2.00 Å	2.33
5	O1-C2-N3-C4 11°; C2-N3-C4-O5 168°; O1-C2-N13-C14 155°; C2-N13-C14-C15 -59°; C6 on C7 axial; C4 on C12 equatorial	3.79